Computed tautomeric equilibria (isolated molecules, 298.15 K, from a machine-learned potential, ±0.9 kcal/mol)

| tautomer A | tautomer B | ΔH (A to B) (kcal/mol) | ΔG (A to B) (kcal/mol) |
| --- | --- | --- | --- |
| NCC12CCCCC1(NN)C([N+](=O)[O-])CC2 | NCC12CCCCC1(NN)C(=[N+]([O-])O)CC2 | 7.0 | 7.2 |
| NCC12CNCOC1CC(C(=O)Nc1cccc3c1CCCS3)S2 | NCC12CNCOC1CC(=C(O)Nc1cccc3c1CCCS3)S2 | 22.9 | 22.7 |
| NCC12CNCOC1CC(C(=O)Nc1cccc3c1CCCS3)S2 | NCC12CNCOC1CC(C(O)=Nc1cccc3c1CCCS3)S2 | 14.1 | 14.2 |
| NCC1CC(CNc2nsc3nnc(NN)nc23)SN1 | N=NC1=NNc2snc(NCC3CC(CN)NS3)c2N1 | 19.9 | 20.2 |
| NCC1CC(CNc2nsc3nnc(NN)nc23)SN1 | N=NC1=Nc2c(NCC3CC(CN)NS3)nsc2NN1 | 26.8 | 25.8 |
| NCC1CC(CNc2nsc3nnc(NN)nc23)SN1 | N=NC1=NNc2s[nH]c(=NCC3CC(CN)NS3)c2N1 | 36.3 | 35.7 |
| NCC1CC(CNc2nsc3nnc(NN)nc23)SN1 | N=NC1=NN=C2SNC(NCC3CC(CN)NS3)=C2N1 | 39.9 | 38.9 |
| NCC1CC(Cl)NC(NC(=O)c2ccnc3[nH]cnc23)C1 | NCC1CC(Cl)NC(NC(=O)c2ccnc3nc[nH]c23)C1 | 7.4 | 6.6 |
| NCC1CC(Cl)NC(NC(=O)c2ccnc3[nH]cnc23)C1 | NCC1CC(Cl)NC(N=C(O)c2ccnc3nc[nH]c23)C1 | 17.5 | 17.4 |
| NCC1CC(Cl)NC(NC(=O)c2ccnc3[nH]cnc23)C1 | NCC1CC(Cl)NC(N=C(O)c2cc[nH]c3ncnc2-3)C1 | 23.3 | 23.2 |
| NCC1CC(Cl)NC(NC(=O)c2ccnc3[nH]cnc23)C1 | NCC1CC(Cl)NC(NC(=O)c2cc[nH]c3ncnc2-3)C1 | 12.1 | 11.6 |
| NCC1CC1C(O)c1ccnnc1NN | N=NC1=C(C(O)C2CC2CN)C=CNN1 | 37.5 | 36.6 |
| NCC1CC1C(O)c1ccnnc1NN | NCC1CC1C(O)c1ccn[nH]c1=NN | 4.5 | 3.2 |
| NCC1CCC(CC(=O)C2CCNC2)O1 | NCC1CCC(CC(O)=C2CCNC2)O1 | 8.9 | 8.6 |
| NCC1CCC(CC(=O)C2CCNC2)O1 | NCC1CCC(C=C(O)C2CCNC2)O1 | 8.8 | 9.5 |
| NCC1CCC(NC(=O)COC(=O)c2cnc3ccccc3n2)O1 | NCC1CCC(NC(O)=COC(=O)c2cnc3ccccc3n2)O1 | 27.8 | 26.9 |
| NCC1CCC(NC(=O)COC(=O)c2cnc3ccccc3n2)O1 | NCC1CCC(N=C(O)COC(=O)c2cnc3ccccc3n2)O1 | 13.9 | 14.1 |